Electron affinities of radicals (computed, isolated molecules, 298.15 K, machine-learned potential, ±0.5 kcal/mol):

{"radical": "[C]#CCC(O)CC=O", "anion": "[C-]#CCC(O)CC=O", "electron_affinity_kcal_per_mol": 77.9}
{"radical": "C#CCC([O])CC=O", "anion": "C#CCC([O-])CC=O", "electron_affinity_kcal_per_mol": 60.0}
{"radical": "C#CCC(O)[CH]C=O", "anion": "C#CCC(O)[CH-]C=O", "electron_affinity_kcal_per_mol": 55.3}
{"radical": "[NH]c1ccc([N+](=O)[O-])cc1", "anion": "[NH-]c1ccc([N+](=O)[O-])cc1", "electron_affinity_kcal_per_mol": 64.0}
{"radical": "[CH2]S(=O)(=O)CC(=O)NCBr", "anion": "[CH2-]S(=O)(=O)CC(=O)NCBr", "electron_affinity_kcal_per_mol": 66.7}
{"radical": "CS(=O)(=O)[CH]C(=O)NCBr", "anion": "CS(=O)(=O)[CH-]C(=O)NCBr", "electron_affinity_kcal_per_mol": 80.5}
{"radical": "[O]COCC(F)(F)F", "anion": "[O-]COCC(F)(F)F", "electron_affinity_kcal_per_mol": 64.1}
{"radical": "COC(=O)[CH]CCCc1ccccc1", "anion": "COC(=O)[CH-]CCCc1ccccc1", "electron_affinity_kcal_per_mol": 38.5}
{"radical": "C=C[CH]C(=O)N=CC(N)=O", "anion": "C=C[CH-]C(=O)N=CC(N)=O", "electron_affinity_kcal_per_mol": 57.1}
{"radical": "C=CCC(=O)N=CC([NH])=O", "anion": "C=CCC(=O)N=CC([NH-])=O", "electron_affinity_kcal_per_mol": 79.3}
{"radical": "[C]#CCC(O)(O)C1CO1", "anion": "[C-]#CCC(O)(O)C1CO1", "electron_affinity_kcal_per_mol": 78.4}
{"radical": "C#CCC([O])(O)C1CO1", "anion": "C#CCC([O-])(O)C1CO1", "electron_affinity_kcal_per_mol": 67.6}
{"radical": "C[N]c1ccncc1O", "anion": "C[N-]c1ccncc1O", "electron_affinity_kcal_per_mol": 52.5}
{"radical": "CNc1ccncc1[O]", "anion": "CNc1ccncc1[O-]", "electron_affinity_kcal_per_mol": 49.8}